Relaxed molecules: calculated positions (Å); atoms in no particular order

26
C9H16S
C 0.872 -0.065 -2.413
C 0.791 -0.826 1.118
C 1.840 1.387 -0.621
C -0.215 -1.934 1.324
S -1.245 -1.910 2.803
H 1.631 -0.497 1.713
H 0.195 -2.943 1.292
H 0.001 -0.629 -2.747
H -1.482 1.027 -1.518
H -2.415 -0.071 3.681
H -2.247 0.114 1.930
H -1.859 -1.085 0.060
C -0.845 -1.471 -0.031
H 1.662 1.889 0.331
H -0.870 0.470 2.999
H -0.370 2.325 -1.964
H 1.100 0.685 -3.173
H -0.817 -2.220 -0.824
C 0.605 0.612 -1.067
H 2.098 2.145 -1.361
H 2.695 0.723 -0.502
H 1.717 -0.751 -2.343
C 0.264 -0.432 -0.054
C -1.730 -0.177 2.843
C -0.585 1.567 -1.211
H -0.794 2.069 -0.266

SMILES: CS[C@@H]1C=C(C(C)(C)C)C1


20
C10H8BrF
H -1.827 0.050 1.733
H 2.910 -0.739 1.696
C -2.127 2.060 1.495
C 2.204 -0.853 0.888
Br -1.987 3.698 0.578
H 1.837 -2.641 -1.969
H -1.178 0.751 -2.366
C 1.598 -1.925 -1.198
C 2.468 -1.741 -0.137
F 3.603 -2.458 -0.100
C -1.649 0.969 -1.419
H -0.277 -1.336 -2.037
H 0.808 0.589 1.627
C -1.722 0.876 1.036
H -2.565 1.539 -1.431
H -2.561 2.177 2.475
C 1.024 -0.120 0.839
C 0.424 -1.184 -1.229
C -1.108 0.556 -0.265
C 0.125 -0.265 -0.220

SMILES: C=C(/C=C\Br)c1ccc(F)cc1


22
C6H11NO4
N -2.850 -1.006 -0.714
H 0.374 1.337 -1.197
O -2.749 -2.034 -0.046
C 1.393 1.518 1.302
C -1.593 -0.438 -1.289
C -0.484 -0.384 -0.251
H -0.789 -2.211 0.289
H 1.212 2.546 1.008
H 1.375 -1.230 -1.670
H -1.857 0.548 -1.657
C 1.805 0.574 0.216
O -3.896 -0.430 -0.943
H 1.402 0.151 2.903
H -0.845 0.146 0.638
C 1.230 1.169 2.578
O 1.202 -0.329 -1.962
H -1.312 -1.089 -2.114
C 0.711 0.366 -0.829
O -0.013 -1.671 0.090
H 0.929 1.889 3.324
H 2.078 -0.393 0.639
H 2.674 0.968 -0.314

SMILES: C=CC[C@@H](O)[C@H](O)C[N+](=O)[O-]